## Electron affinities of radicals (calculated, isolated molecules, 298.15 K, machine-learned potential, ±2 kJ/mol)

radical	anion	electron affinity (kJ/mol)
CO[CH]C(=O)NCCN	CO[CH-]C(=O)NCCN	121.7
COCC(=O)[N]CCN	COCC(=O)[N-]CCN	283.3
COCC(=O)NCC[NH]	COCC(=O)NCC[NH-]	141.1